Geometry and vibrations, computed (isolated molecules, Å, at the energy minimum):

CN(C)C[SiH2]CF, C4H12FNSi:

19
CN(C)C[SiH2]CF C4H12FNSi
C -1.4705 -1.5314 -0.6843
N -0.3711 -0.8566 -0.0148
C -0.0590 -1.5459 1.2249
C -0.7053 0.5444 0.2438
Si 0.8374 1.5901 0.4575
C 1.7575 1.5902 -1.1878
F 0.9182 2.1349 -2.1736
H -1.6823 -1.0375 -1.6304
H -2.3878 -1.5284 -0.0750
H -1.1956 -2.5655 -0.8875
H 0.2262 -2.5742 1.0097
H 0.7719 -1.0585 1.7306
H -0.9197 -1.5604 1.9126
H -1.2012 0.9504 -0.6424
H -1.4194 0.6541 1.0766
H 1.7530 1.0595 1.4905
H 0.4651 2.9752 0.8111
H 2.6717 2.1843 -1.1661
H 2.0109 0.5753 -1.4957

Harmonic vibrations (cm^-1): 38, 50, 100, 153, 214, 264, 273, 302, 375, 392, 424, 520, 628, 662, 741, 789, 856, 869, 914, 961, 1026, 1062, 1069, 1122, 1157, 1191, 1252, 1276, 1299, 1325, 1332, 1443, 1454, 1474, 1478, 1493, 1504, 1507, 1517, 2239, 2249, 2932, 2936, 2944, 3050, 3054, 3078, 3082, 3108, 3126, 3131
Zero-point energy: 415.3 kJ/mol
Entropy at 298.15 K (vibrations below 60 cm^-1 counted as 60): 404.6 J/(mol K)
Rotational constants (GHz): 3.244, 1.182, 1.005

CN(C)C[SiH2]Oc1ccccc1, C9H15NOSi:

27
CN(C)C[SiH2]Oc1ccccc1 C9H15NOSi
C 1.4792 2.5519 0.8858
N 0.7225 1.3927 1.3205
C 0.7840 1.2675 2.7660
C -0.6635 1.4562 0.8771
Si -0.9599 1.5303 -0.9726
O -0.1123 0.3976 -1.8134
C -0.2136 -0.9516 -1.5733
C 0.3679 -1.5077 -0.4381
C 0.2779 -2.8808 -0.2345
C -0.3793 -3.6916 -1.1535
C -0.9518 -3.1223 -2.2862
C -0.8724 -1.7511 -2.5005
H 2.4974 2.4798 1.2639
H 1.0416 3.4959 1.2471
H 1.5249 2.5888 -0.2016
H 1.8212 1.1647 3.0818
H 0.2362 0.3804 3.0795
H 0.3485 2.1405 3.2768
H -1.1814 0.5641 1.2424
H -1.1992 2.3186 1.3226
H -2.4133 1.3310 -1.1563
H -0.5525 2.8142 -1.5635
H 0.8796 -0.8570 0.2599
H 0.7290 -3.3174 0.6458
H -0.4414 -4.7579 -0.9915
H -1.4616 -3.7450 -3.0078
H -1.3077 -1.2920 -3.3764

Harmonic vibrations (cm^-1): 18, 49, 56, 81, 98, 173, 239, 264, 274, 288, 364, 383, 421, 424, 439, 485, 533, 574, 623, 677, 708, 736, 754, 787, 838, 854, 872, 927, 930, 955, 979, 990, 1007, 1020, 1046, 1067, 1077, 1094, 1120, 1164, 1170, 1187, 1195, 1268, 1280, 1304, 1311, 1338, 1354, 1444, 1452, 1478, 1488, 1492, 1502, 1506, 1516, 1531, 1635, 1646, 2236, 2278, 2875, 2938, 2944, 3043, 3074, 3079, 3121, 3125, 3174, 3184, 3192, 3204, 3211
Zero-point energy: 587.2 kJ/mol
Entropy at 298.15 K (vibrations below 60 cm^-1 counted as 60): 472.3 J/(mol K)
Rotational constants (GHz): 1.455, 0.491, 0.401

CN(C)C[SiH2]S, C3H11NSSi:

17
CN(C)C[SiH2]S C3H11NSSi
C 0.2172 -1.5081 -0.1939
N 0.3358 -0.1050 -0.5514
C 1.6198 0.1424 -1.1861
C 0.1650 0.7502 0.6185
Si -1.5969 0.7443 1.2868
S -2.8781 0.8476 -0.4065
H -0.7712 -1.7116 0.2174
H 0.9694 -1.8098 0.5508
H 0.3465 -2.1211 -1.0840
H 2.4621 -0.0819 -0.5146
H 1.6852 1.1868 -1.4846
H 1.7128 -0.4792 -2.0752
H 0.3804 1.7802 0.3234
H 0.8772 0.4934 1.4219
H -1.8010 1.9224 2.1504
H -1.8660 -0.4592 2.0996
H -1.8580 0.4086 -1.1724

Harmonic vibrations (cm^-1): 57, 85, 162, 245, 266, 287, 323, 376, 382, 434, 521, 548, 646, 703, 750, 844, 866, 911, 992, 1066, 1070, 1120, 1159, 1190, 1269, 1302, 1331, 1445, 1455, 1479, 1491, 1503, 1507, 1517, 2238, 2255, 2602, 2920, 2948, 2953, 3059, 3076, 3080, 3122, 3128
Zero-point energy: 363.0 kJ/mol
Entropy at 298.15 K (vibrations below 60 cm^-1 counted as 60): 383.9 J/(mol K)
Rotational constants (GHz): 3.609, 1.282, 1.177

CN(C)C[SiH2]c1ccc(C#N)cc1, C10H14N2Si:

27
CN(C)C[SiH2]c1ccc(C#N)cc1 C10H14N2Si
C 0.6221 1.3085 -2.9331
N 0.3305 1.5665 -1.5328
C 0.6584 2.9465 -1.2138
C -1.0781 1.2918 -1.2390
Si -1.4196 -0.5429 -1.0051
C -0.5904 -1.1491 0.5576
C 0.7108 -0.7439 0.8892
C 1.3289 -1.1998 2.0448
C 0.6494 -2.0773 2.8919
C 1.2860 -2.5526 4.0872
N 1.8011 -2.9350 5.0517
C -0.6470 -2.4912 2.5834
C -1.2547 -2.0245 1.4255
H 0.3922 0.2752 -3.1843
H 1.6802 1.4808 -3.1220
H 0.0381 1.9635 -3.5984
H 0.4888 3.1293 -0.1542
H 0.0514 3.6592 -1.7930
H 1.7089 3.1317 -1.4334
H -1.7483 1.7429 -1.9901
H -1.3285 1.7643 -0.2848
H -0.9413 -1.3260 -2.1638
H -2.8753 -0.7627 -0.8629
H 1.2338 -0.0578 0.2355
H 2.3312 -0.8843 2.2968
H -1.1653 -3.1673 3.2477
H -2.2632 -2.3458 1.1994

Harmonic vibrations (cm^-1): 23, 34, 55, 75, 117, 154, 182, 214, 250, 265, 298, 339, 379, 392, 397, 416, 428, 543, 553, 569, 570, 652, 684, 703, 756, 788, 819, 848, 868, 874, 902, 965, 985, 1011, 1043, 1061, 1068, 1122, 1124, 1130, 1156, 1191, 1204, 1225, 1276, 1287, 1297, 1332, 1342, 1421, 1444, 1453, 1478, 1493, 1504, 1507, 1517, 1533, 1586, 1646, 2238, 2239, 2280, 2926, 2942, 2948, 3050, 3077, 3084, 3124, 3132, 3175, 3179, 3204, 3206
Zero-point energy: 570.3 kJ/mol
Entropy at 298.15 K (vibrations below 60 cm^-1 counted as 60): 491.9 J/(mol K)
Rotational constants (GHz): 1.531, 0.318, 0.279

CN(C)C[SiH2]c1ccc(F)cc1, C9H14FNSi:

26
CN(C)C[SiH2]c1ccc(F)cc1 C9H14FNSi
C 0.8772 -2.8607 0.8122
N 0.0741 -2.0009 -0.0415
C -0.9087 -2.8027 -0.7503
C 0.9296 -1.2784 -0.9856
Si 0.1041 0.2605 -1.6877
C -0.1440 1.5220 -0.3410
C -0.7952 1.1845 0.8545
C -0.9672 2.1158 1.8712
C -0.4766 3.3955 1.6824
F -0.6337 4.2989 2.6638
C 0.1723 3.7770 0.5238
C 0.3329 2.8301 -0.4829
H 1.4345 -3.6114 0.2306
H 1.5902 -2.2583 1.3717
H 0.2334 -3.3816 1.5198
H -0.4318 -3.5649 -1.3870
H -1.5282 -2.1707 -1.3828
H -1.5525 -3.3083 -0.0324
H 1.3100 -1.9429 -1.7807
H 1.8073 -0.9162 -0.4427
H 0.9867 0.8527 -2.7174
H -1.1854 -0.0839 -2.3241
H -1.1535 0.1737 0.9984
H -1.4647 1.8642 2.7959
H 0.5445 4.7856 0.4231
H 0.8448 3.1206 -1.3913

Harmonic vibrations (cm^-1): 16, 29, 53, 94, 150, 176, 230, 265, 280, 319, 364, 385, 392, 411, 413, 422, 513, 564, 624, 641, 687, 701, 749, 819, 833, 839, 846, 870, 905, 964, 966, 990, 1037, 1060, 1068, 1109, 1122, 1134, 1157, 1187, 1191, 1266, 1276, 1294, 1297, 1332, 1334, 1420, 1443, 1452, 1477, 1493, 1503, 1507, 1517, 1539, 1626, 1642, 2233, 2235, 2920, 2937, 2944, 3049, 3076, 3082, 3124, 3132, 3175, 3184, 3214, 3214
Zero-point energy: 553.3 kJ/mol
Entropy at 298.15 K (vibrations below 60 cm^-1 counted as 60): 470.3 J/(mol K)
Rotational constants (GHz): 1.623, 0.387, 0.339

CN(C)C[SiH2]c1ccco1, C7H13NOSi:

23
CN(C)C[SiH2]c1ccco1 C7H13NOSi
C 0.6114 1.4264 2.4824
N 0.1890 0.4896 1.4562
C 0.0171 -0.8320 2.0309
C -1.0384 0.9600 0.8227
Si -1.6667 -0.0762 -0.6163
C -0.2600 -0.4329 -1.7679
C 1.0931 -0.3140 -1.6376
C 1.6726 -0.7602 -2.8658
C 0.6323 -1.1208 -3.6566
O -0.5479 -0.9346 -3.0189
H 1.5487 1.0896 2.9233
H -0.1355 1.5257 3.2858
H 0.7697 2.4081 2.0394
H -0.7930 -0.8615 2.7768
H -0.2091 -1.5582 1.2509
H 0.9421 -1.1368 2.5173
H -0.8539 1.9621 0.4260
H -1.8581 1.0671 1.5582
H -2.2825 -1.3380 -0.1550
H -2.7077 0.7035 -1.3155
H 1.5918 0.0454 -0.7537
H 2.7150 -0.8038 -3.1259
H 0.5702 -1.5085 -4.6569

Harmonic vibrations (cm^-1): 36, 53, 73, 128, 157, 188, 261, 272, 292, 366, 394, 434, 453, 555, 606, 615, 691, 733, 765, 826, 854, 870, 890, 901, 903, 920, 983, 1021, 1066, 1074, 1097, 1120, 1146, 1164, 1191, 1193, 1236, 1277, 1301, 1335, 1401, 1444, 1457, 1478, 1491, 1496, 1501, 1506, 1515, 1590, 2238, 2248, 2894, 2937, 2942, 3050, 3074, 3076, 3120, 3123, 3254, 3264, 3285
Zero-point energy: 495.4 kJ/mol
Entropy at 298.15 K (vibrations below 60 cm^-1 counted as 60): 438.5 J/(mol K)
Rotational constants (GHz): 2.194, 0.648, 0.559